## Computed enthalpies of isomers (gas phase, 298.15 K)

### C8H8ClNO (±0.2 kcal/mol)

| isomer | relative enthalpy (kcal/mol) |
| --- | --- |
| Cl[N@]1C[C@@H]1Oc1ccccc1 | 2.7 |
| Cl[N@]1C[C@H]1Oc1ccccc1 | 0.0 |

### C7H10ClNO5S (±0.2 kcal/mol)

| isomer | relative enthalpy (kcal/mol) |
| --- | --- |
| CS(=O)(=O)[C@H]1CN(C(=O)O)[C@](Cl)(C=O)C1 | 1.6 |
| CS(=O)(=O)[C@H]1CN(C(=O)O)[C@@](Cl)(C=O)C1 | 0.0 |

### C3H7BO4S (±0.4 kcal/mol)

| isomer | relative enthalpy (kcal/mol) |
| --- | --- |
| CS(=O)(=O)BCC(=O)O | 95.7 |
| CS(=O)(=O)/C=C\B(O)O | 33.8 |
| O=C(CO)SCB(O)O | 21.0 |
| O=C(CS)OCB(O)O | 11.0 |
| O=C(O)[C@H](CS)B(O)O | 0.0 |

### C12H23NO3S2 (±0.8 kcal/mol)

| isomer | relative enthalpy (kcal/mol) |
| --- | --- |
| O=S(=O)(C1CCSCC1)[C@H]1CC[C@H](CCO)CN1 | 7.8 |
| CC(C)(C)[C@H]1CC[C@@H]2SCO[C@H](S(N)(=O)=O)[C@H]2C1 | 0.0 |

### C6H13ClN2O (±0.2 kcal/mol)

| isomer | relative enthalpy (kcal/mol) |
| --- | --- |
| CO[C@]1(NN)CCC[C@@H]1Cl | 1.4 |
| CO[C@]1(NN)CCC[C@H]1Cl | 0.0 |

### C10H22NO2PS (±0.2 kcal/mol)

| isomer | relative enthalpy (kcal/mol) |
| --- | --- |
| C[P@](CCS(C)(=O)=O)[C@H]1CCC[C@H](N)C1 | 1.8 |
| C[P@](CCS(C)(=O)=O)[C@@H]1CCC[C@@H](N)C1 | 1.6 |
| C[P@](CCS(C)(=O)=O)[C@H]1CCC[C@@H](N)C1 | 0.5 |
| C[P@](CCS(C)(=O)=O)[C@@H]1CCC[C@H](N)C1 | 0.0 |

### C16H28N2O2 (±0.3 kcal/mol)

| isomer | relative enthalpy (kcal/mol) |
| --- | --- |
| CC(C)[C@H]1C[C@H](C(=O)[C@@H]2CCCNC2)O[C@@H]2CCN[C@H]21 | 4.4 |
| CC(C)[C@H]1C[C@H](C(=O)[C@@H]2CCCNC2)O[C@H]2CCN[C@H]21 | 3.1 |
| CC(C)[C@H]1C[C@H](C(=O)[C@H]2CCCNC2)O[C@@H]2CCN[C@@H]21 | 0.0 |

### C8H11BO3 (±0.5 kcal/mol)

| isomer | relative enthalpy (kcal/mol) |
| --- | --- |
| CCOc1cccc(B(O)O)c1 | 30.8 |
| OB(O)OCCc1ccccc1 | 0.0 |